# Dissociation curves of C/N=C(/C)O and formaldehyde (C=O), H···O (computed, gas phase, molecules kept rigid in the shapes that they have in contact, zero with the same shapes far apart, ±0.4 kJ/mol)

{"distance_angstrom": 1.54, "interaction_energy_kj_per_mol": -6}
{"distance_angstrom": 1.74, "interaction_energy_kj_per_mol": -24}
{"distance_angstrom": 1.94, "interaction_energy_kj_per_mol": -27}
{"distance_angstrom": 2.14, "interaction_energy_kj_per_mol": -25}
{"distance_angstrom": 2.34, "interaction_energy_kj_per_mol": -22}
{"distance_angstrom": 2.64, "interaction_energy_kj_per_mol": -16}
{"distance_angstrom": 2.94, "interaction_energy_kj_per_mol": -12}
{"distance_angstrom": 3.44, "interaction_energy_kj_per_mol": -7}
{"distance_angstrom": 3.94, "interaction_energy_kj_per_mol": -4}
{"distance_angstrom": 4.94, "interaction_energy_kj_per_mol": -2}
{"distance_angstrom": 5.94, "interaction_energy_kj_per_mol": -1}
{"distance_angstrom": 7.94, "interaction_energy_kj_per_mol": 0}